# Conformers (computed, isolated molecules, atoms numbered as in the SMILES, hydrogens last, ±0.4 kJ/mol)

## C#CCS(=O)(=O)NCC(=O)OC

conformer: shape, energy above the lowest (kJ/mol)
1: C2-C3-S4-O5 -169°; C3-S4-N7-C8 100°; S4-N7-C8-C9 137°; N7-C8-C9-O10 -1°; C8-C9-O11-C12 -180°, 0.0
2: C2-C3-S4-O5 -50°; C3-S4-N7-C8 -72°; S4-N7-C8-C9 97°; N7-C8-C9-O10 -171°; C8-C9-O11-C12 -179°, 2.5
3: C2-C3-S4-O5 175°; C3-S4-N7-C8 109°; S4-N7-C8-C9 -77°; N7-C8-C9-O10 -1°; C8-C9-O11-C12 -179°, 3.6
4: C2-C3-S4-O5 57°; C3-S4-N7-C8 105°; S4-N7-C8-C9 72°; N7-C8-C9-O10 -164°; C8-C9-O11-C12 -178°, 5.7
5: C2-C3-S4-O5 -66°; C3-S4-N7-C8 -73°; S4-N7-C8-C9 96°; N7-C8-C9-O10 1°; C8-C9-O11-C12 -179°, 6.3

## CC[C@@H](Br)[N+](=O)[O-]

1: C1-C2-C3-Br4 180°; C2-C3-N5-O6 127°, 0.0
2: C1-C2-C3-Br4 68°; C2-C3-N5-O6 -51°, 2.4
3: C1-C2-C3-Br4 -63°; C2-C3-N5-O6 77°, 3.7

## N=C(C[SiH3])OCCl

1: N1-C2-C3-Si4 -106°; N1-C2-O5-C6 -1°; C2-O5-C6-Cl7 -180°, 0.0
2: N1-C2-C3-Si4 86°; N1-C2-O5-C6 -1°; C2-O5-C6-Cl7 178°, 0.3
3: N1-C2-C3-Si4 96°; N1-C2-O5-C6 165°; C2-O5-C6-Cl7 -72°, 25.2
4: N1-C2-C3-Si4 79°; N1-C2-O5-C6 155°; C2-O5-C6-Cl7 88°, 28.0

## C[S@@](=O)NC(=S)Nc1cccs1

1: C1-S2-N4-C5 90°; S2-N4-C5-S6 -17°; N4-C5-N7-C8 0°; C5-N7-C8-C9 -76°, 0.0
2: C1-S2-N4-C5 90°; S2-N4-C5-S6 -19°; N4-C5-N7-C8 -11°; C5-N7-C8-C9 84°, 0.5
3: C1-S2-N4-C5 176°; S2-N4-C5-S6 -140°; N4-C5-N7-C8 -178°; C5-N7-C8-C9 178°; hydrogen bond N7-H···O3 2.04 Å, 2.3
4: C1-S2-N4-C5 163°; S2-N4-C5-S6 137°; N4-C5-N7-C8 -21°; C5-N7-C8-C9 141°, 11.6

## COC(=O)[C@@H]1OC[C@@H](N(C)C)[C@@H]1NC(=O)c1cc(C)ns1

1: C1-O2-C3-O4 -2°; O2-C3-C5-O6 -90°; C7-C8-N9-C10 62°; C8-C12-N13-C14 113°; C12-N13-C14-O15 3°; hydrogen bond N13-H···O4 2.20 Å, 0.0
2: C1-O2-C3-O4 1°; O2-C3-C5-O6 -134°; C7-C8-N9-C10 -166°; C8-C12-N13-C14 82°; C12-N13-C14-O15 -2°; hydrogen bond N13-H···O4 2.07 Å, 2.5
3: C1-O2-C3-O4 2°; O2-C3-C5-O6 -152°; C7-C8-N9-C10 -178°; C8-C12-N13-C14 121°; C12-N13-C14-O15 -5°, 3.1
4: C1-O2-C3-O4 2°; O2-C3-C5-O6 -147°; C7-C8-N9-C10 -71°; C8-C12-N13-C14 85°; C12-N13-C14-O15 -4°; hydrogen bond N13-H···O4 2.20 Å, 6.1
5: C1-O2-C3-O4 1°; O2-C3-C5-O6 39°; C7-C8-N9-C10 -166°; C8-C12-N13-C14 83°; C12-N13-C14-O15 -1°, 8.0

## COC(=O)[C@@H]1OC[C@H](N(C)C)[C@@H]1NC(=O)c1cc(C)ns1

1: C1-O2-C3-O4 9°; O2-C3-C5-O6 -142°; C7-C8-N9-C10 58°; C8-C12-N13-C14 166°; C12-N13-C14-O15 4°, 0.0
2: C1-O2-C3-O4 -5°; O2-C3-C5-O6 44°; C7-C8-N9-C10 -179°; C8-C12-N13-C14 167°; C12-N13-C14-O15 5°, 4.6
3: C1-O2-C3-O4 -5°; O2-C3-C5-O6 -7°; C7-C8-N9-C10 32°; C8-C12-N13-C14 82°; C12-N13-C14-O15 -3°; hydrogen bond N13-H···O4 1.95 Å, 6.0
4: C1-O2-C3-O4 4°; O2-C3-C5-O6 -151°; C7-C8-N9-C10 -33°; C8-C12-N13-C14 161°; C12-N13-C14-O15 6°; hydrogen bond N13-H···N9 2.07 Å, 8.1